Calculated positions (Å), a relaxed molecule. Atoms in no particular order

{"atoms": ["C", "H", "H", "C", "H", "H", "H", "H", "C", "H", "H", "H", "O", "N", "H", "C", "C", "H", "C"],
 "positions": [[-0.561, 0.954, 0.174], [0.774, 2.115, 1.317], [3.555, -0.523, 0.568], [0.384, -0.16, -0.152], [0.008, -1.101, 0.257], [3.327, -2.622, -0.605], [1.536, -2.307, -0.945], [-2.745, -0.391, 1.038], [-0.221, 2.008, 0.915], [-0.945, 2.785, 1.121], [-1.859, 0.744, -1.498], [0.447, -0.283, -1.24], [1.669, 0.121, 0.37], [-2.552, -0.447, 0.046], [-2.518, 1.698, -0.171], [-1.937, 0.802, -0.409], [2.466, -1.979, -0.511], [-3.437, -0.592, -0.419], [2.609, -0.824, 0.14]]}

Bonds of each atom but hydrogen, with their lengths:
C1: C4 1.497, C9 1.333, C16 1.502
C4: C1 1.497, H5 1.093, H12 1.097, O13 1.415
C9: C1 1.333, H2 1.078, H10 1.082
O13: C4 1.415, C19 1.353
N14: H8 1.012, C16 1.465, H18 1.010
C16: C1 1.502, H11 1.093, N14 1.465, H15 1.094
C17: H6 1.079, H7 1.077, C19 1.334
C19: H3 1.081, O13 1.353, C17 1.334

Double bonds: C1=C9, C17=C19

SMILES: C=COCC(=C)CN

Atoms in the order of the SMILES: C17, C19, O13, C4, C1, C9, C16, N14